Conformers, computed (gas phase, atoms numbered as in the SMILES, hydrogens last, from a machine-learned potential, ±0.1 kcal/mol)

C/C=C\c1cccc(CO)c1

| conformer | shape | ΔE (kcal/mol) |
| --- | --- | --- |
| 1 | C2-C3-C4-C5 -143°; C7-C8-C9-O10 -137°; C8-C9-O10-H22 55° | 0.00 |
| 2 | C2-C3-C4-C5 39°; C7-C8-C9-O10 47°; C8-C9-O10-H22 53° | 0.03 |
| 3 | C2-C3-C4-C5 -37°; C7-C8-C9-O10 54°; C8-C9-O10-H22 54° | 0.06 |
| 4 | C2-C3-C4-C5 39°; C7-C8-C9-O10 158°; C8-C9-O10-H22 174° | 1.06 |
| 5 | C2-C3-C4-C5 -141°; C7-C8-C9-O10 28°; C8-C9-O10-H22 -174° | 1.09 |

CN(/C=C/CCO)Cc1ccc(Cl)cc1

| conformer | shape | ΔE (kcal/mol) |
| --- | --- | --- |
| 1 | C1-N2-C3-C4 -9°; C3-C4-C5-C6 104°; C4-C5-C6-O7 -62°; C5-C6-O7-H25 48°; C1-N2-C8-C9 69° | 0.00 |
| 2 | C1-N2-C3-C4 6°; C3-C4-C5-C6 -104°; C4-C5-C6-O7 62°; C5-C6-O7-H25 -48°; C1-N2-C8-C9 62° | 0.05 |
| 3 | C1-N2-C3-C4 6°; C3-C4-C5-C6 -104°; C4-C5-C6-O7 62°; C5-C6-O7-H25 -48°; C1-N2-C8-C9 59° | 0.15 |
| 4 | C1-N2-C3-C4 147°; C3-C4-C5-C6 112°; C4-C5-C6-O7 -62°; C5-C6-O7-H25 46°; C1-N2-C8-C9 150° | 0.74 |

CN(/C=C\CCO)Cc1ccc(Cl)cc1

| conformer | shape | ΔE (kcal/mol) |
| --- | --- | --- |
| 1 | C1-N2-C3-C4 -153°; C3-C4-C5-C6 70°; C4-C5-C6-O7 -75°; C5-C6-O7-H25 36°; C1-N2-C8-C9 65° | 0.00 |
| 2 | C1-N2-C3-C4 -139°; C3-C4-C5-C6 -9°; C4-C5-C6-O7 66°; C5-C6-O7-H25 -68°; C1-N2-C8-C9 64° | 0.31 |
| 3 | C1-N2-C3-C4 119°; C3-C4-C5-C6 -46°; C4-C5-C6-O7 78°; C5-C6-O7-H25 -51°; C1-N2-C8-C9 -176° | 0.68 |
| 4 | C1-N2-C3-C4 110°; C3-C4-C5-C6 -19°; C4-C5-C6-O7 69°; C5-C6-O7-H25 -67°; C1-N2-C8-C9 -63° | 0.88 |
| 5 | C1-N2-C3-C4 14°; C3-C4-C5-C6 93°; C4-C5-C6-O7 -61°; C5-C6-O7-H25 56°; C1-N2-C8-C9 -66° | 0.91 |